# Bond lengths and angles, calculated (isolated molecules, atoms numbered as in the SMILES, hydrogens last)

## COC(=O)c1cccc(C[SiH3])c1

bond: length (Å)
C1-O2: 1.431
O2-C3: 1.343
C3=O4: 1.207
C3-C5: 1.487
C5:C6: 1.393
C6:C7: 1.389
C7:C8: 1.390
C8:C9: 1.397
C9-C10: 1.502
C10-Si11: 1.879
C9:C12: 1.393
C12:C5: 1.393

angle: value (degrees)
C1-O2-C3: 114.2
O2-C3-O4: 123.1
O2-C3-C5: 112.5
O4-C3-C5: 124.4
C3-C5-C6: 122.1
C3-C5-C12: 117.6
C6-C5-C12: 120.3
C5-C6-C7: 119.2
C6-C7-C8: 120.3
C7-C8-C9: 121.0
C8-C9-C10: 120.8
C8-C9-C12: 118.3
C10-C9-C12: 120.8
C9-C10-Si11: 111.2

## COC(=O)[C@@]1(S(C)(=O)=O)CO[C@H](NN)c2sc(S(C)(=O)=O)cc21

bond: length (Å)
C1-O2: 1.438
O2-C3: 1.327
C3=O4: 1.206
C3-C5: 1.526
C5-S6: 1.843
S6-C7: 1.764
S6=O8: 1.434
S6=O9: 1.432
C5-C10: 1.545
C10-O11: 1.407
O11-C12: 1.422
C12-N13: 1.428
N13-N14: 1.426
C12-C15: 1.501
C15:S16: 1.707
S16:C17: 1.718
C17-S18: 1.749
S18-C19: 1.766
S18=O20: 1.430
S18=O21: 1.431
C17:C22: 1.367
C22:C23: 1.425
C23-C5: 1.500
C23:C15: 1.372

angle: value (degrees)
C1-O2-C3: 114.5
O2-C3-O4: 124.4
O2-C3-C5: 112.1
O4-C3-C5: 123.5
C3-C5-S6: 105.3
C3-C5-C10: 112.0
C3-C5-C23: 112.4
S6-C5-C10: 106.4
S6-C5-C23: 111.5
C10-C5-C23: 109.1
C5-S6-C7: 106.3
C5-S6-O8: 105.4
C5-S6-O9: 108.2
C7-S6-O8: 108.6